Enthalpies of isomers (calculated, gas phase, 298.15 K)

**C7H12FNO (±0.009 eV)**

{"isomer": "NC(=O)[C@H]1CCC[C@@H](F)C1", "delta_h_relative_to_the_lowest_isomer_listed_ev": 0.041}
{"isomer": "NC(=O)[C@H]1CCC[C@H](F)C1", "delta_h_relative_to_the_lowest_isomer_listed_ev": 0.000}

**C10H14ClN3O3 (±0.012 eV)**

{"isomer": "NN[C@]1(Cl)CCCC[C@@H]1OC(=O)c1cocn1", "delta_h_relative_to_the_lowest_isomer_listed_ev": 0.000}
{"isomer": "NN[C@]1(Cl)CCCC[C@H]1OC(=O)c1cocn1", "delta_h_relative_to_the_lowest_isomer_listed_ev": 0.061}

**C9H13N3O (±0.01 eV)**

{"isomer": "N#C[C@H]1NC[C@@H]2C[C@H](C=O)C[C@@H]2N1", "delta_h_relative_to_the_lowest_isomer_listed_ev": 0.000}
{"isomer": "N#C[C@H]1NC[C@H]2C[C@@H](C=O)C[C@@H]2N1", "delta_h_relative_to_the_lowest_isomer_listed_ev": 0.149}
{"isomer": "N#C[C@H]1NC[C@H]2C[C@H](C=O)C[C@@H]2N1", "delta_h_relative_to_the_lowest_isomer_listed_ev": 0.118}
{"isomer": "N#C[C@H]1NC[C@@H]2C[C@H](C=O)C[C@H]2N1", "delta_h_relative_to_the_lowest_isomer_listed_ev": 0.165}

**C5H7NO4S (±0.02 eV)**

{"isomer": "C=C[C@H](S)OC(=O)C[N+](=O)[O-]", "delta_h_relative_to_the_lowest_isomer_listed_ev": 0.676}
{"isomer": "CS[C@H]1COC(=O)[C@@H]1[N+](=O)[O-]", "delta_h_relative_to_the_lowest_isomer_listed_ev": 0.118}
{"isomer": "CS[C@H]1C(=O)OC[C@@H]1[N+](=O)[O-]", "delta_h_relative_to_the_lowest_isomer_listed_ev": 0.000}
{"isomer": "CS(=O)(=O)[C@H]1C=C([N+](=O)[O-])C1", "delta_h_relative_to_the_lowest_isomer_listed_ev": 1.942}

**C11H11NO2 (±0.01 eV)**

{"isomer": "O=[N+]([O-])c1ccc(/C=C/C2CC2)cc1", "delta_h_relative_to_the_lowest_isomer_listed_ev": 0.000}
{"isomer": "O=[N+]([O-])c1ccc(/C=C\\C2CC2)cc1", "delta_h_relative_to_the_lowest_isomer_listed_ev": 0.018}

**C8H15NO2S3 (±0.01 eV)**

{"isomer": "NS(=O)(=O)[C@H]1SCS[C@H]2CCCC[C@H]12", "delta_h_relative_to_the_lowest_isomer_listed_ev": 0.215}
{"isomer": "NS(=O)(=O)[C@H]1SCS[C@@H]2CCCC[C@@H]21", "delta_h_relative_to_the_lowest_isomer_listed_ev": 0.000}
{"isomer": "NS(=O)(=O)[C@H]1SCS[C@H]2CCCC[C@@H]12", "delta_h_relative_to_the_lowest_isomer_listed_ev": 0.148}
{"isomer": "NS(=O)(=O)[C@H]1SCS[C@@H]2CCCC[C@H]21", "delta_h_relative_to_the_lowest_isomer_listed_ev": 0.063}